Reaction energies, computed (isolated molecules, 298.15 K, machine-learned potential, ±0.5 kcal/mol)

reaction: type; reaction enthalpy (kcal/mol)
- O=[N+]([O-])OCC1CCC1 + [H][H] = CCCCCO[N+](=O)[O-]: opening of the four-membered ring with hydrogen; -34.2
- O=[N+]([O-])OCC1CCC1 + ClCl = O=[N+]([O-])OCC1CC(Cl)C1 + Cl: chlorination of a saturated carbon; -31.5
- O=[N+]([O-])OCC1CCC1 + C = CC1CCC1 + CO[N+](=O)[O-]: exchange of groups with methane; 5.4
- O=[N+]([O-])OCC1CCC1 + [H][H] = CCC(C)CO[N+](=O)[O-]: opening of the four-membered ring with hydrogen; -35.2
- O=[N+]([O-])OCCO + O = OCCO + O[N+](=O)[O-]: hydrolysis of the nitrate; 4.9
- O=[N+]([O-])OCCO = C=CO[N+](=O)[O-] + O: loss of water; 10.3
- O=[N+]([O-])OCCO = O=CCO[N+](=O)[O-] + [H][H]: loss of hydrogen from the alcohol; 21.0
- O=[N+]([O-])OCCO + C = CCO[N+](=O)[O-] + CO: exchange of groups with methane; 4.9
- O=[N+]([O-])OCCl + ClCl = O=[N+]([O-])OC(Cl)Cl + Cl: chlorination of a saturated carbon; -23.3
- O=[N+]([O-])OCCl + O = OCCl + O[N+](=O)[O-]: hydrolysis of the nitrate; 1.4
- O=[N+]([O-])OCCl + O = O=[N+]([O-])OCO + Cl: exchange of chlorine for hydroxyl; -2.7
- O=[N+]([O-])OCO + ClCl = O=[N+]([O-])OC(O)Cl + Cl: chlorination of a saturated carbon; -27.2
- O=[N+]([O-])OCO = O=CO[N+](=O)[O-] + [H][H]: loss of hydrogen from the alcohol; 16.8
- O=[N+]([O-])OCO + O = OCO + O[N+](=O)[O-]: hydrolysis of the nitrate; 4.2
- C#C[SiH2]OC + ClCl = C#C[SiH2]OCCl + Cl: chlorination of a saturated carbon; -31.2
- C#C[SiH2]OC + [H][H] = C=C[SiH2]OC: hydrogenation of the C#C bond to C=C; -33.8
- C=CCO[SiH2]CN + ClCl = C=CCO[SiH2]C(N)Cl + Cl: chlorination of a saturated carbon; -34.7
- C=CCO[SiH2]CN + [H][H] = CCCO[SiH2]CN: hydrogenation of the C=C bond; -30.8
- C=CCO[SiH2]CN + Cl = CC(Cl)CO[SiH2]CN: addition of hydrogen chloride to the C=C bond; -18.2
- C=CCO[SiH2]CN + Br = CC(Br)CO[SiH2]CN: addition of hydrogen bromide to the C=C bond; -20.1